Geometry, computed (gas phase, Å, at the energy minimum)

48
C14H25N9
C 3.154 -0.101 -1.520
H 5.818 -0.453 0.734
H -3.850 1.315 2.559
H -1.621 -3.714 -0.300
C -2.363 -3.187 -0.895
H 3.305 0.588 -2.350
N 0.759 2.713 0.597
H -2.270 -3.511 -1.932
N -2.104 1.165 0.328
H -3.491 -1.197 0.852
H 1.144 4.411 -0.648
C 1.450 3.442 -0.299
H -3.024 -1.275 -2.745
C -3.199 -0.998 -1.703
H 3.843 -0.937 -1.602
H 6.749 0.360 -0.321
C 1.734 -0.577 -1.515
N 5.808 0.033 -0.153
C 3.454 0.616 -0.202
C -0.433 -0.204 -1.973
C -0.760 -1.299 -1.160
H -3.065 1.433 0.503
C -3.403 0.472 3.088
H -3.467 0.692 4.153
C 4.877 1.152 -0.118
H -0.656 -0.099 1.042
N 2.556 2.838 -0.709
C -2.410 -1.259 0.696
C -1.954 0.255 2.672
H -1.520 1.959 0.569
H 3.253 -0.065 0.626
C -2.179 -1.671 -0.783
H 4.958 1.778 0.777
H -3.359 -3.457 -0.542
H -2.044 -2.068 1.332
H -1.198 0.377 -2.465
H -1.543 -0.598 3.217
H -4.197 -1.345 -1.434
N 0.821 0.169 -2.155
H -4.016 -0.408 2.898
C -1.733 0.026 1.171
H -3.176 0.084 -1.611
N 0.211 -2.027 -0.614
H 5.061 1.791 -0.980
N 2.508 1.712 -0.016
H -1.359 1.125 2.961
N 1.448 1.606 0.763
N 1.480 -1.664 -0.793

Structure: CC[C@H](N)CC(C)(C)c1cnc(C[C@@H](CN)n2ncnn2)nn1

27
C9H14N2OS
H -1.328 1.355 1.789
H -1.775 -1.093 -3.971
C 0.818 -0.317 -1.961
H -1.127 0.881 4.309
H -0.540 -1.408 1.449
H 0.366 0.179 4.924
N 0.127 -0.681 -4.659
H 2.770 0.116 -2.740
H 1.196 -0.140 2.584
C -0.531 0.634 1.584
C 1.755 -0.164 -2.986
C 0.392 0.571 2.797
H -1.290 -0.803 -0.524
C -0.487 -0.674 -2.321
S 1.366 -0.130 -0.294
C -0.322 0.180 4.082
H -1.992 -0.790 1.858
C 1.377 -0.360 -4.302
H 2.094 -0.245 -5.103
H 0.864 1.548 2.922
C -0.764 -0.826 -3.688
O -1.514 -0.879 -1.482
H -0.755 -0.818 4.012
C 0.207 1.127 0.342
H -0.497 1.351 -0.457
H 0.773 2.029 0.567
N -1.182 -0.645 1.270

Structure: CC[C@H](N)CSc1ccncc1O

23
C6H10BrFN4S
H 1.519 2.089 -0.404
N -0.986 2.053 -1.113
H -0.983 0.762 2.238
H 1.166 -3.310 -0.560
N -1.983 2.739 -1.564
Br -3.612 -0.127 1.141
C 0.666 -2.354 -0.701
H 1.771 -1.337 0.853
C 1.540 -1.213 -0.206
N -0.339 0.280 0.333
S -3.422 2.266 -0.862
H 2.495 -1.217 -0.738
H 0.611 0.235 -1.475
N 1.828 1.205 -0.019
C -2.679 1.059 0.060
H 2.755 1.020 -0.379
C -1.323 1.091 -0.199
F -0.576 -1.195 2.117
C 0.908 0.153 -0.426
C -0.269 0.112 1.741
H -0.277 -2.380 -0.159
H 0.744 0.310 2.085
H 0.448 -2.243 -1.764

Structure: CC[C@H](N)N(CF)c1nnsc1Br

26
C10H13NO2
H -3.165 1.470 0.423
C -0.486 -1.252 0.871
H -1.403 2.817 1.005
C 2.411 -1.694 -2.213
C -0.703 1.978 0.956
H 1.006 3.236 1.357
C 1.317 -2.487 -0.134
H -2.057 -0.498 1.580
H 0.708 2.966 -0.358
H 1.983 -3.341 -0.139
C 0.552 -0.436 -1.136
C 0.371 -2.352 0.868
N -2.616 0.632 0.284
C 0.688 2.496 0.626
H -1.181 1.463 -1.064
O -1.393 -1.163 1.865
H 0.646 0.298 -1.926
C 1.411 -1.536 -1.148
H 3.036 -2.602 -2.131
C -0.390 -0.267 -0.135
C -1.232 0.984 -0.080
H 0.271 -3.083 1.657
H -0.709 1.500 1.937
H 1.419 1.688 0.625
H -3.055 0.101 -0.458
O 2.573 -0.917 -3.129

Structure: CC[C@H](N)c1cc(C=O)ccc1O

30
C10H14FN3O2
H -2.142 0.514 -1.340
H -0.379 -0.673 -3.389
H -1.139 -3.477 1.399
N -0.803 -2.862 2.117
C 0.550 -0.873 2.501
H -0.917 -1.944 -0.340
C 1.119 0.297 1.988
C -0.180 -1.724 1.662
H 0.610 -1.513 -2.416
H 0.926 2.623 -0.274
H 0.808 0.848 -1.938
C 0.981 0.687 0.671
H -1.788 0.895 -3.780
O 0.835 -2.363 4.225
H -0.373 -3.314 2.906
F 1.874 1.041 2.801
N -0.229 -0.947 -2.427
H -1.187 1.937 -0.958
C -0.341 -1.322 0.330
H -2.396 2.368 -3.051
H 2.405 1.719 -0.571
C -1.294 1.117 -1.671
C -0.041 0.243 -1.597
C 1.647 1.943 0.180
C 0.215 -0.154 -0.160
H -0.682 2.227 -3.429
H 2.131 2.464 0.999
O 0.647 -0.261 4.712
N 0.693 -1.179 3.913
C -1.552 1.681 -3.062

Structure: CC[C@H](N)c1cc(N)c([N+](=O)[O-])c(F)c1C

20
C6H11N3
H -0.498 -1.546 1.763
H 3.029 -1.985 -0.448
C 0.278 -1.472 1.023
C 0.335 2.296 0.039
H -1.782 2.024 -0.242
C 1.506 -2.089 1.024
H -1.144 1.187 1.161
H 1.976 -2.754 1.727
H -0.577 0.421 -1.719
N 2.124 -1.711 -0.117
H 0.564 2.554 -0.995
H -2.103 -1.386 -1.138
H -2.864 0.038 -0.931
C 0.249 -0.734 -0.182
C -0.926 1.451 0.125
N 1.375 -0.887 -0.873
H 1.193 1.758 0.441
N -2.118 -0.546 -0.574
C -0.839 0.160 -0.687
H 0.221 3.221 0.601

Structure: CC[C@H](N)c1cc[nH]n1